## Geometry and vibrations, computed (gas phase, Å, at the energy minimum)

### O=CN1CCCC[C@H]1Br, C6H10BrNO

19
C6H10BrNO
O 2.58 1.43 1.51
C 1.62 0.72 1.71
N 0.75 0.28 0.75
C 1.07 0.49 -0.66
C -0.21 0.72 -1.46
C -1.20 -0.41 -1.22
C -1.49 -0.55 0.27
C -0.22 -0.69 1.08
Br 0.50 -2.55 0.81
H 1.33 0.39 2.72
H 1.74 1.34 -0.71
H 1.59 -0.39 -1.04
H -0.65 1.68 -1.15
H 0.04 0.80 -2.51
H -0.79 -1.34 -1.60
H -2.13 -0.22 -1.75
H -1.98 0.36 0.63
H -2.15 -1.39 0.48
H -0.40 -0.67 2.15

Vibrational wavenumbers, cm⁻¹: 61, 112, 162, 235, 267, 281, 344, 369, 421, 484, 541, 635, 709, 807, 842, 878, 926, 948, 1008, 1025, 1065, 1093, 1113, 1180, 1192, 1211, 1251, 1293, 1323, 1346, 1368, 1394, 1395, 1403, 1440, 1452, 1480, 1492, 1499, 1514, 1766, 2990, 3027, 3028, 3042, 3049, 3096, 3103, 3115, 3135, 3141
Zero-point energy: 4.343 eV
Entropy at 298.15 K (vibrations below 60 cm^-1 counted as 60): 392.2 J/(mol K)
Rotational constants (GHz): 1.393, 0.964, 0.671

### O=S(=O)(c1ccc2c(n1)CNCC2)[C@H]1CCCCNC1, C14H21N3O2S

41
C14H21N3O2S
O -0.75 -1.00 2.66
S -0.33 -1.52 1.39
O -0.00 -2.91 1.27
C 1.10 -0.57 0.89
C 1.79 0.16 1.85
C 2.93 0.83 1.42
C 3.32 0.76 0.09
C 2.53 -0.01 -0.78
N 1.44 -0.66 -0.39
C 2.87 -0.11 -2.25
N 4.25 0.26 -2.48
C 4.53 1.58 -1.93
C 4.54 1.47 -0.42
C -1.55 -1.11 0.14
C -2.80 -1.97 0.40
C -3.84 -1.37 1.35
C -4.79 -0.39 0.66
C -4.16 0.92 0.23
N -2.99 0.74 -0.63
C -1.79 0.40 0.12
H 1.43 0.20 2.86
H 3.51 1.42 2.12
H 2.70 -1.14 -2.56
H 2.15 0.52 -2.80
H 4.45 0.24 -3.47
H 5.50 1.92 -2.29
H 3.77 2.33 -2.24
H 4.60 2.46 0.04
H 5.43 0.91 -0.11
H -1.08 -1.43 -0.79
H -2.47 -2.94 0.76
H -3.27 -2.14 -0.57
H -4.43 -2.19 1.76
H -3.34 -0.89 2.20
H -5.22 -0.88 -0.22
H -5.62 -0.16 1.33
H -3.90 1.51 1.12
H -4.90 1.50 -0.33
H -2.83 1.59 -1.15
H -1.84 0.78 1.14
H -0.93 0.88 -0.36

Vibrational wavenumbers, cm⁻¹: 25, 28, 45, 70, 93, 122, 135, 165, 206, 208, 226, 266, 280, 286, 321, 330, 345, 360, 388, 411, 435, 443, 468, 490, 499, 533, 552, 593, 602, 629, 675, 716, 735, 757, 765, 793, 814, 861, 870, 876, 892, 898, 926, 931, 966, 990, 997, 1017, 1034, 1036, 1050, 1087, 1091, 1106, 1132, 1152, 1160, 1175, 1182, 1195, 1199, 1211, 1220, 1233, 1256, 1261, 1269, 1270, 1288, 1302, 1306, 1334, 1339, 1355, 1361, 1369, 1377, 1389, 1400, 1404, 1412, 1433, 1456, 1471, 1477, 1481, 1486, 1495, 1497, 1498, 1501, 1505, 1513, 1513, 1616, 1629, 2939, 2942, 2948, 2992, 3026, 3041, 3042, 3052, 3072, 3077, 3082, 3087, 3088, 3093, 3099, 3101, 3104, 3178, 3225, 3551, 3560
Zero-point energy: 9.538 eV
Entropy at 298.15 K (vibrations below 60 cm^-1 counted as 60): 564.9 J/(mol K)
Rotational constants (GHz): 0.651, 0.171, 0.157

### O=N[C@H](S)C[C@H]1CO1, C4H7NO2S

15
C4H7NO2S
O -1.37 0.39 -2.59
N -0.33 0.01 -2.12
C 0.13 0.85 -0.97
S 1.45 1.89 -1.64
C 0.71 -0.06 0.10
C -0.36 -0.92 0.71
C -0.36 -1.24 2.13
O -1.25 -0.25 1.60
H -0.70 1.45 -0.61
H 0.66 2.61 -2.44
H 1.49 -0.68 -0.34
H 1.16 0.55 0.88
H -0.85 -1.62 0.04
H -0.83 -2.14 2.48
H 0.44 -0.84 2.76

Vibrational wavenumbers, cm⁻¹: 55, 80, 85, 148, 248, 264, 326, 340, 383, 455, 588, 776, 807, 833, 875, 910, 958, 991, 1085, 1117, 1150, 1166, 1179, 1226, 1264, 1291, 1309, 1364, 1456, 1472, 1536, 1580, 2703, 3051, 3095, 3109, 3115, 3138, 3211
Zero-point energy: 3.021 eV
Entropy at 298.15 K (vibrations below 60 cm^-1 counted as 60): 395.2 J/(mol K)
Rotational constants (GHz): 2.848, 1.013, 0.817

### CCO[C@H]1CN[C@H](Cl)[C@H](C[C@H]2CCCSC2)C1, C13H24ClNOS

41
C13H24ClNOS
C -3.53 -0.51 -2.18
C -2.85 -1.16 -1.00
O -1.67 -1.80 -1.46
C -0.96 -2.47 -0.44
C -0.04 -3.48 -1.10
N 1.03 -2.80 -1.83
C 1.81 -1.91 -1.08
Cl 2.83 -2.79 0.24
C 0.95 -0.84 -0.42
C 1.77 0.19 0.34
C 0.96 1.34 0.95
C 1.89 2.27 1.74
C 1.30 3.66 1.98
C -0.20 3.62 2.22
S -1.08 3.18 0.69
C 0.18 2.13 -0.09
C -0.15 -1.50 0.41
H -2.88 0.25 -2.62
H -4.45 -0.03 -1.86
H -3.76 -1.25 -2.94
H -3.51 -1.90 -0.53
H -2.61 -0.41 -0.24
H -1.66 -3.02 0.20
H 0.37 -4.14 -0.32
H -0.61 -4.08 -1.81
H 1.60 -3.46 -2.35
H 2.59 -1.47 -1.70
H 0.47 -0.36 -1.27
H 2.32 -0.30 1.15
H 2.52 0.61 -0.33
H 0.23 0.92 1.64
H 2.11 1.79 2.70
H 2.83 2.37 1.21
H 1.79 4.12 2.84
H 1.50 4.31 1.13
H -0.59 4.59 2.51
H -0.45 2.90 3.00
H 0.85 2.74 -0.70
H -0.38 1.48 -0.77
H 0.30 -2.03 1.25
H -0.81 -0.74 0.83

Vibrational wavenumbers, cm⁻¹: 15, 30, 34, 56, 60, 96, 124, 135, 153, 173, 186, 236, 252, 253, 276, 288, 352, 361, 370, 389, 420, 424, 458, 476, 534, 555, 574, 667, 676, 686, 758, 786, 808, 820, 824, 837, 867, 895, 905, 921, 959, 961, 979, 984, 1011, 1034, 1044, 1086, 1087, 1102, 1127, 1136, 1136, 1145, 1151, 1161, 1188, 1193, 1198, 1209, 1224, 1247, 1271, 1272, 1288, 1293, 1309, 1317, 1318, 1328, 1344, 1358, 1367, 1376, 1382, 1388, 1393, 1406, 1411, 1417, 1437, 1446, 1482, 1486, 1488, 1492, 1492, 1494, 1500, 1508, 1508, 1517, 1535, 2985, 2990, 3003, 3007, 3024, 3026, 3030, 3039, 3041, 3042, 3048, 3049, 3051, 3067, 3076, 3089, 3102, 3103, 3110, 3110, 3128, 3129, 3135, 3575
Zero-point energy: 9.898 eV
Entropy at 298.15 K (vibrations below 60 cm^-1 counted as 60): 578.0 J/(mol K)
Rotational constants (GHz): 0.464, 0.251, 0.175

### NC(=O)[C@H]1C[C@H]2CCC[C@H](CO)C[C@H]21, C11H19NO2

33
C11H19NO2
N 3.63 -1.10 -0.33
C 3.01 0.06 0.03
O 3.29 1.13 -0.47
C 1.93 -0.10 1.08
C 1.40 1.17 1.75
C -0.04 0.64 1.58
C -1.11 1.63 1.15
C -2.34 0.98 0.52
C -2.19 0.72 -0.98
C -1.16 -0.32 -1.42
C -1.66 -1.73 -1.08
O -0.74 -2.75 -1.44
C 0.27 -0.07 -0.92
C 0.49 -0.40 0.55
H 3.28 -1.98 -0.01
H 4.24 -1.07 -1.13
H 2.23 -0.86 1.80
H 1.59 2.03 1.11
H 1.75 1.38 2.76
H -0.37 0.12 2.48
H -0.69 2.35 0.44
H -1.41 2.21 2.03
H -2.58 0.05 1.05
H -3.20 1.63 0.66
H -1.94 1.67 -1.46
H -3.16 0.43 -1.39
H -1.12 -0.27 -2.51
H -2.63 -1.89 -1.56
H -1.81 -1.84 -0.01
H -0.61 -2.70 -2.39
H 0.54 0.97 -1.12
H 0.95 -0.68 -1.51
H 0.18 -1.43 0.73

Vibrational wavenumbers, cm⁻¹: 33, 48, 90, 101, 129, 183, 225, 251, 255, 262, 283, 297, 304, 355, 383, 415, 464, 493, 524, 559, 600, 606, 647, 730, 781, 792, 838, 864, 874, 890, 936, 954, 957, 1000, 1006, 1028, 1049, 1069, 1076, 1091, 1102, 1112, 1126, 1147, 1168, 1192, 1206, 1226, 1236, 1256, 1256, 1282, 1295, 1303, 1309, 1323, 1349, 1369, 1377, 1388, 1393, 1400, 1403, 1413, 1429, 1433, 1484, 1488, 1496, 1499, 1508, 1523, 1628, 1761, 2984, 3013, 3019, 3020, 3024, 3036, 3038, 3056, 3065, 3067, 3068, 3070, 3073, 3088, 3104, 3130, 3600, 3737, 3837
Zero-point energy: 8.019 eV
Entropy at 298.15 K (vibrations below 60 cm^-1 counted as 60): 485.9 J/(mol K)
Rotational constants (GHz): 0.922, 0.546, 0.406

### NC(=O)[C@H]1C[C@H]2CCC[C@H](CO)C[C@@H]21, C11H19NO2

33
C11H19NO2
N -1.00 -1.80 3.54
C 0.11 -1.17 3.05
O 1.23 -1.58 3.27
C -0.17 0.03 2.18
C 0.87 1.17 2.20
C 0.68 1.29 0.67
C 1.83 1.62 -0.26
C 1.70 0.91 -1.62
C 0.27 0.80 -2.18
C -0.49 -0.47 -1.76
C -1.68 -0.68 -2.69
O -2.42 -1.86 -2.42
C -0.97 -0.47 -0.30
C 0.14 -0.15 0.67
H -0.87 -2.66 4.05
H -1.92 -1.50 3.31
H -1.18 0.41 2.32
H 0.67 2.03 2.82
H 1.85 0.75 2.44
H -0.17 1.96 0.48
H 1.88 2.70 -0.42
H 2.77 1.33 0.20
H 2.33 1.43 -2.34
H 2.11 -0.10 -1.53
H 0.33 0.79 -3.27
H -0.32 1.68 -1.92
H 0.19 -1.32 -1.89
H -1.33 -0.68 -3.73
H -2.38 0.15 -2.58
H -1.86 -2.61 -2.61
H -1.41 -1.44 -0.08
H -1.76 0.27 -0.19
H 0.97 -0.85 0.58

Vibrational wavenumbers, cm⁻¹: 16, 55, 77, 93, 124, 135, 144, 185, 239, 265, 278, 295, 318, 326, 373, 413, 427, 472, 495, 544, 581, 623, 635, 740, 763, 823, 849, 860, 877, 899, 941, 954, 983, 1004, 1039, 1042, 1059, 1078, 1082, 1098, 1105, 1118, 1137, 1157, 1162, 1181, 1192, 1226, 1246, 1251, 1261, 1268, 1290, 1300, 1311, 1319, 1326, 1362, 1372, 1381, 1389, 1398, 1408, 1412, 1418, 1447, 1488, 1493, 1498, 1501, 1508, 1513, 1626, 1760, 2978, 3000, 3011, 3015, 3021, 3026, 3033, 3038, 3056, 3057, 3066, 3067, 3071, 3082, 3083, 3132, 3608, 3752, 3841
Zero-point energy: 7.995 eV
Entropy at 298.15 K (vibrations below 60 cm^-1 counted as 60): 500.0 J/(mol K)
Rotational constants (GHz): 0.895, 0.462, 0.335